Computed reaction thermochemistry (gas phase, 298.15 K, machine-learned potential, ±0.7 kcal/mol)

reaction	type	reaction enthalpy (kcal/mol)	Gibbs energy of reaction (kcal/mol)
CC(=O)CCC(Cl)c1ccco1 + C (methane) = CC(C)=O (acetone) + CCC(Cl)c1ccco1	exchange of groups with methane	3.6	1.0